Computed conformers of CC(=O)NC(F)(F)c1nnoc1C#N (gas phase, atoms numbered as in the SMILES, hydrogens last, ±0.4 kJ/mol):

conformer: shape | ΔE (kJ/mol)
1: C1-C2-N4-C5 -176°; C2-N4-C5-F6 74°; N4-C5-C8-N9 -50° | 0.0
2: C1-C2-N4-C5 -175°; C2-N4-C5-F6 64°; N4-C5-C8-N9 163° | 1.5
3: C1-C2-N4-C5 -12°; C2-N4-C5-F6 -57°; N4-C5-C8-N9 14° | 8.0
4: C1-C2-N4-C5 174°; C2-N4-C5-F6 -57°; N4-C5-C8-N9 12° | 13.0
5: C1-C2-N4-C5 -12°; C2-N4-C5-F6 -61°; N4-C5-C8-N9 51° | 13.4